# Molecules in contact (computed, gas phase, best geometry found, against the relaxed molecules far apart, ±0.1 kcal/mol)

pair: binding energy (kcal/mol)
C/C=C/P(C)C with O (water): 5.3